Heats of reaction (computed, isolated molecules, 298.15 K, ±0.8 kcal/mol):

reaction: reaction enthalpy (kcal/mol), Gibbs energy of reaction (kcal/mol)
COC1(O)CNC(B(O)O)NC1 + ClCl → OB(O)C1NCC(O)(OCCl)CN1 + Cl: -28.1, -27.6
COC1(O)CNC(B(O)O)NC1 + ClCl → COC1(O)CNC(B(O)O)NC1Cl + Cl: -29.6, -28.6
COC1(OC(C)(C)C)CCCCCN1 + ClCl → CC(C)(C)OC1(OCCl)CCCCCN1 + Cl: -31.1, -30.5
COC1(OC(C)(C)C)CCCCCN1 + ClCl → COC1(OC(C)(C)C)CCC(Cl)CCN1 + Cl: -32.9, -32.5
COC1(OC2COCO2)COC([N+](=O)[O-])S1 + ClCl → O=[N+]([O-])C1OCC(OCCl)(OC2COCO2)S1 + Cl: -27.7, -27.0
COC1(OC2COCO2)COC([N+](=O)[O-])S1 + ClCl → COC1(OC2OCOC2Cl)COC([N+](=O)[O-])S1 + Cl: -28.8, -28.4
COC1(P(C)C)CC1Cl + ClCl → CP(C)C1(OCCl)CC1Cl + Cl: -32.2, -31.6
COC1(P(C)C)CC1Cl + ClCl → COC1(P(C)C)C(Cl)C1Cl + Cl: -25.7, -25.5